Isomers of C10H10F2OS, calculated (isolated molecules, 298.15 K, machine-learned potential, ±0.6 kcal/mol)

isomer	enthalpy above the lowest of these (kcal/mol)
C=C(CO/C=C\C(F)F)c1cccs1	0.0
C=C[C@H](S/C=C\c1ccco1)C(F)F	3.4
C=CO[C@H](/C=C/C(F)F)c1cccs1	3.1